Calculated bonds broken and formed (gas phase, 298.15 K, bond dissociation enthalpies in kcal/mol, ±0.6 kcal/mol)

CN(C)CNC(=O)CCO + N → CN(C)CNN + O=CCCO: ΔH 49.7 kcal/mol
  broken: N-C in CN(C)CNC(=O)CCO 98.5, N-H in N 107.2
  formed: N-N in CN(C)CNN 66.0, C-H in O=CCCO 90.0

CN(C)CNC(=O)CCc1ccccc1 + O → O=C(O)CCc1ccccc1 + CN(C)CN: ΔH 7.2 kcal/mol
  broken: C-N in CN(C)CNC(=O)CCc1ccccc1 98.4, O-H in O 118.6
  formed: C-O in O=C(O)CCc1ccccc1 109.3, N-H in CN(C)CN 100.5